**Reaction thermochemistry, calculated (isolated molecules, 298.15 K, ±0.6 kcal/mol)**

{"reaction": "CC(=O)OCO[SiH2]CCO + ClCl (chlorine) ⇌ CC(=O)OCO[SiH2]C(Cl)CO + Cl (hydrogen chloride)", "delta_h_kcal_per_mol": -28.1}
{"reaction": "CC(=O)OCO[SiH2]CCO + C (methane) ⇌ CC[SiH2]OCOC(C)=O + CO (methanol)", "delta_h_kcal_per_mol": 9.1}
{"reaction": "CC(=O)OCO[SiH2]CCO ⇌ CC(=O)OCO[SiH2]CC=O + [H][H] (hydrogen)", "delta_h_kcal_per_mol": 16.1}
{"reaction": "CC(=O)OCO[SiH2]CCO + ClCl (chlorine) ⇌ O=C(CCl)OCO[SiH2]CCO + Cl (hydrogen chloride)", "delta_h_kcal_per_mol": -19.9}
{"reaction": "CC(=O)OCO[SiH2]CCl + ClCl (chlorine) ⇌ CC(=O)OC(Cl)O[SiH2]CCl + Cl (hydrogen chloride)", "delta_h_kcal_per_mol": -29.8}
{"reaction": "CC(=O)OCO[SiH2]CCl + O (water) ⇌ CC(=O)OCO[SiH2]CO + Cl (hydrogen chloride)", "delta_h_kcal_per_mol": 9.9}
{"reaction": "CC(=O)OCO[SiH2]CCl + O (water) ⇌ CC(=O)O (acetic acid) + OCO[SiH2]CCl", "delta_h_kcal_per_mol": 2.2}
{"reaction": "CC(=O)OCO[SiH2]CCl + C (methane) ⇌ CC (ethane) + O=COCO[SiH2]CCl", "delta_h_kcal_per_mol": 11.3}
{"reaction": "CC(=O)OCO[SiH2]c1ccc(C)cc1 + O[N+](=O)[O-] (nitric acid) ⇌ CC(=O)OCO[SiH2]c1ccc(C)cc1[N+](=O)[O-] + O (water)", "delta_h_kcal_per_mol": -33.0}
{"reaction": "CC(=O)OCO[SiH2]c1ccc(C)cc1 + O (water) ⇌ CC(=O)O (acetic acid) + Cc1ccc([SiH2]OCO)cc1", "delta_h_kcal_per_mol": 3.1}
{"reaction": "CC(=O)OCO[SiH2]c1ccc(C)cc1 + C (methane) ⇌ CC (ethane) + Cc1ccc([SiH2]OCOC=O)cc1", "delta_h_kcal_per_mol": 12.7}
{"reaction": "CC(=O)OCO[SiH2]c1ccc(C)cc1 + ClCl (chlorine) ⇌ CC(=O)OCO[SiH2]c1ccc(C)cc1Cl + Cl (hydrogen chloride)", "delta_h_kcal_per_mol": -29.4}
{"reaction": "CC(=O)OCO[SiH3] + C (methane) ⇌ CC (ethane) + O=COCO[SiH3]", "delta_h_kcal_per_mol": 10.5}
{"reaction": "CC(=O)OCO[SiH3] + O (water) ⇌ CC(=O)O (acetic acid) + OCO[SiH3]", "delta_h_kcal_per_mol": 2.2}
{"reaction": "CC(=O)OCO[SiH3] + ClCl (chlorine) ⇌ CC(=O)OC(Cl)O[SiH3] + Cl (hydrogen chloride)", "delta_h_kcal_per_mol": -29.6}
{"reaction": "CC(=O)OCO[SiH3] + ClCl (chlorine) ⇌ O=C(CCl)OCO[SiH3] + Cl (hydrogen chloride)", "delta_h_kcal_per_mol": -20.9}
{"reaction": "CC(=O)O[SiH2]OCC#N + O (water) ⇌ CC(=O)O[SiH2]OCC(N)=O", "delta_h_kcal_per_mol": -22.6}
{"reaction": "CC(=O)O[SiH2]OCC#N + ClCl (chlorine) ⇌ CC(=O)O[SiH2]OC(Cl)C#N + Cl (hydrogen chloride)", "delta_h_kcal_per_mol": -25.9}
{"reaction": "CC(=O)O[SiH2]OCC#N + ClCl (chlorine) ⇌ N#CCO[SiH2]OC(=O)CCl + Cl (hydrogen chloride)", "delta_h_kcal_per_mol": -22.6}
{"reaction": "CC(=O)O[SiH2]OCC#N + C (methane) ⇌ CC (ethane) + N#CCO[SiH2]OC=O", "delta_h_kcal_per_mol": 11.2}
{"reaction": "CC(=O)O[SiH2]OCC(N)=O + ClCl (chlorine) ⇌ CC(=O)O[SiH2]OC(Cl)C(N)=O + Cl (hydrogen chloride)", "delta_h_kcal_per_mol": -28.9}
{"reaction": "CC(=O)O[SiH2]OCC(N)=O + ClCl (chlorine) ⇌ NC(=O)CO[SiH2]OC(=O)CCl + Cl (hydrogen chloride)", "delta_h_kcal_per_mol": -22.8}
{"reaction": "CC(=O)O[SiH2]OCC(N)=O + C (methane) ⇌ CC (ethane) + NC(=O)CO[SiH2]OC=O", "delta_h_kcal_per_mol": 10.9}
{"reaction": "CC(=O)O[SiH2]OCC(N)=O + C (methane) ⇌ CCO[SiH2]OC(C)=O + NC=O (formamide)", "delta_h_kcal_per_mol": 8.4}